# Bonds broken and formed, calculated (isolated molecules, 298.15 K, bond dissociation enthalpies in kJ/mol, ±2 kJ/mol)

NC(=O)CC=CC=O + OO → O + NC(=O)CC(O)=CC=O
Broken: H-C in NC(=O)CC=CC=O 449.5, O-O in OO 209.5
Formed: H-O in O 496.4, C-O in NC(=O)CC(O)=CC=O 496.7
ΔH = 659.0 - 993.1 = -334.1 kJ/mol

NC(=O)CC=CCl + Cl → ClC=CCl + CC(N)=O
Broken: C-C in NC(=O)CC=CCl 415.3, Cl-H in Cl 431.1
Formed: C-Cl in ClC=CCl 394.6, C-H in CC(N)=O 412.2
ΔH = 846.4 - 806.8 = 39.6 kJ/mol